Isomers of C10H14N6O (calculated, isolated molecules, 298.15 K, ±0.3 kcal/mol)

isomer: enthalpy above the lowest of these (kcal/mol)
- CCC[C@H](C)c1[nH]ncc1/C=N/c1nnno1: 0.0
- CCC[C@H](C)c1[nH]ncc1/C=N\c1nnno1: 4.9